## Bond lengths and angles of FC(F)c1ccc(C2CCC2)cc1, calculated (isolated molecules, atoms numbered as in the SMILES, hydrogens last)

bond: length (Å)
F1-C2: 1.359
C2-F3: 1.359
C2-C4: 1.499
C4:C5: 1.393
C5:C6: 1.388
C6:C7: 1.397
C7-C8: 1.496
C8-C9: 1.550
C9-C10: 1.544
C10-C11: 1.543
C7:C12: 1.394
C12:C13: 1.390
C13:C4: 1.390
C11-C8: 1.550
C2-H14: 1.090
C5-H15: 1.080
C6-H16: 1.082
C8-H17: 1.091
C9-H18: 1.088
C9-H19: 1.090
C10-H20: 1.089
C10-H21: 1.087
C11-H22: 1.088
C11-H23: 1.090
C12-H24: 1.082
C13-H25: 1.080

angle: value (degrees)
F1-C2-F3: 107.3
F1-C2-C4: 110.7
F3-C2-C4: 110.7
C2-C4-C5: 120.1
C2-C4-C13: 120.2
C5-C4-C13: 119.6
C4-C5-C6: 120.0
C5-C6-C7: 121.0
C6-C7-C8: 121.2
C6-C7-C12: 118.2
C8-C7-C12: 120.6
C7-C8-C9: 120.2
C7-C8-C11: 120.0
C9-C8-C11: 87.5